## Enthalpies of homolysis, calculated (isolated molecules, 298.15 K, ±3 kJ/mol)

### C=CCOC(=O)c1cccc(N)c1

| bond | radicals formed | enthalpy of homolysis (kJ/mol) |
| --- | --- | --- |
| C-H | C=CCOC(=O)c1[c]ccc(N)c1 + hydrogen atom, [H] | 479 |
| C-H | C=CCOC(=O)c1[c]c(N)ccc1 + hydrogen atom, [H] | 478 |
| C-H | C=CCOC(=O)c1cc[c]c(N)c1 + hydrogen atom, [H] | 474 |
| C-H | C=CCOC(=O)c1c[c]cc(N)c1 + hydrogen atom, [H] | 472 |
| C-H | [CH]=CCOC(=O)c1cccc(N)c1 + hydrogen atom, [H] | 467 |
| C-H | C=[C]COC(=O)c1cccc(N)c1 + hydrogen atom, [H] | 458 |
| C-C | C=CCO[C]=O + Nc1c[c]ccc1 | 450 |
| C-N | C=CCOC(=O)c1c[c]ccc1 + amino radical, [NH2] | 438 |
| C-O | C=CC[O] + Nc1cccc([C]=O)c1 | 419 |
| C-C | vinyl radical, [CH]=C + [CH2]OC(=O)c1cccc(N)c1 | 415 |
| N-H | C=CCOC(=O)c1cccc([NH])c1 + hydrogen atom, [H] | 384 |
| C-H | C=C[CH]OC(=O)c1cccc(N)c1 + hydrogen atom, [H] | 347 |
| C-O | allyl radical, [CH2]C=C + Nc1cccc(C([O])=O)c1 | 308 |

### CC(C)(C)CNS(=O)(=O)c1cccc(Cl)c1

| bond | radicals formed | enthalpy of homolysis (kJ/mol) |
| --- | --- | --- |
| C-H | CC(C)(C)CNS(=O)(=O)c1[c]c(Cl)ccc1 + hydrogen atom, [H] | 485 |
| C-H | CC(C)(C)CNS(=O)(=O)c1[c]ccc(Cl)c1 + hydrogen atom, [H] | 481 |
| C-H | CC(C)(C)CNS(=O)(=O)c1cc[c]c(Cl)c1 + hydrogen atom, [H] | 480 |
| C-H | CC(C)(C)CNS(=O)(=O)c1c[c]cc(Cl)c1 + hydrogen atom, [H] | 474 |
| C-H | [CH2]C(C)(C)CNS(=O)(=O)c1cccc(Cl)c1 + hydrogen atom, [H] | 426 |
| N-H | CC(C)(C)C[N]S(=O)(=O)c1cccc(Cl)c1 + hydrogen atom, [H] | 420 |
| C-Cl | CC(C)(C)CNS(=O)(=O)c1c[c]ccc1 + chlorine atom, [Cl] | 404 |
| C-H | CC(C)(C)[CH]NS(=O)(=O)c1cccc(Cl)c1 + hydrogen atom, [H] | 398 |
| C-N | [CH2]C(C)(C)C + [NH]S(=O)(=O)c1cccc(Cl)c1 | 383 |
| C-C | methyl radical, [CH3] + C[C](C)CNS(=O)(=O)c1cccc(Cl)c1 | 371 |
| C-S | CC(C)(C)CN[S](=O)=O + Clc1c[c]ccc1 | 353 |
| C-C | tert-butyl radical, C[C](C)C + [CH2]NS(=O)(=O)c1cccc(Cl)c1 | 350 |
| N-S | CC(C)(C)C[NH] + O=[S](=O)c1cccc(Cl)c1 | 314 |

### CCCC(=O)N(C)Cc1ccc(N)cc1

| bond | radicals formed | enthalpy of homolysis (kJ/mol) |
| --- | --- | --- |
| C-H | CCCC(=O)N(C)Cc1c[c]c(N)cc1 + hydrogen atom, [H] | 473 |
| C-H | CCCC(=O)N(C)Cc1[c]cc(N)cc1 + hydrogen atom, [H] | 470 |
| C-N | CCCC(=O)N(C)Cc1cc[c]cc1 + amino radical, [NH2] | 436 |
| C-H | [CH2]CCC(=O)N(C)Cc1ccc(N)cc1 + hydrogen atom, [H] | 424 |
| C-H | C[CH]CC(=O)N(C)Cc1ccc(N)cc1 + hydrogen atom, [H] | 414 |
| C-C | [CH2]N(C)C(=O)CCC + Nc1cc[c]cc1 | 408 |
| C-H | CC[CH]C(=O)N(C)Cc1ccc(N)cc1 + hydrogen atom, [H] | 396 |
| C-H | [CH2]N(Cc1ccc(N)cc1)C(=O)CCC + hydrogen atom, [H] | 386 |
| C-N | CCC[C]=O + C[N]Cc1ccc(N)cc1 | 386 |
| N-H | CCCC(=O)N(C)Cc1ccc([NH])cc1 + hydrogen atom, [H] | 379 |
| C-C | methyl radical, [CH3] + [CH2]CC(=O)N(C)Cc1ccc(N)cc1 | 375 |
| C-N | CCCC(=O)[N]Cc1ccc(N)cc1 + methyl radical, [CH3] | 369 |
| C-C | ethyl radical, [CH2]C + [CH2]C(=O)N(C)Cc1ccc(N)cc1 | 359 |
| C-C | [CH2]CC + CN([C]=O)Cc1ccc(N)cc1 | 356 |
| C-H | CCCC(=O)N(C)[CH]c1ccc(N)cc1 + hydrogen atom, [H] | 354 |
| C-N | CCCC(=O)[N]C + [CH2]c1ccc(N)cc1 | 323 |